# Bond dissociation enthalpy by substituent, calculated (gas phase, 298.15 K, machine-learned potential, ±0.03 eV)

substituent: molecule; product; bond dissociation enthalpy (eV)
- dimethylamino: CN(C)CCc1cccc(Cc2ccccc2)c1; CN(C)CCc1cc[c]c(Cc2ccccc2)c1 + [H]; 4.885
- hydroxymethyl: OCCCc1cccc(Cc2ccccc2)c1; OCCCc1cc[c]c(Cc2ccccc2)c1 + [H]; 4.890
- vinyl: C=CCCc1cccc(Cc2ccccc2)c1; C=CCCc1cc[c]c(Cc2ccccc2)c1 + [H]; 4.892
- acetyl: CC(=O)CCc1cccc(Cc2ccccc2)c1; CC(=O)CCc1cc[c]c(Cc2ccccc2)c1 + [H]; 4.893
- bromo: BrCCc1cccc(Cc2ccccc2)c1; BrCCc1cc[c]c(Cc2ccccc2)c1 + [H]; 4.896
- fluoro: FCCc1cccc(Cc2ccccc2)c1; FCCc1cc[c]c(Cc2ccccc2)c1 + [H]; 4.897
- ethynyl: C#CCCc1cccc(Cc2ccccc2)c1; C#CCCc1cc[c]c(Cc2ccccc2)c1 + [H]; 4.902
- cyano: N#CCCc1cccc(Cc2ccccc2)c1; N#CCCc1cc[c]c(Cc2ccccc2)c1 + [H]; 4.905

- chloro: NCC(Cl)NC(=O)c1ccccc1; NCC(Cl)NC(=O)c1[c]cccc1 + [H]; 4.814
- ethyl: CCC(CN)NC(=O)c1ccccc1; CCC(CN)NC(=O)c1[c]cccc1 + [H]; 4.814
- nitro: NCC(NC(=O)c1ccccc1)[N+](=O)[O-]; NCC(NC(=O)c1[c]cccc1)[N+](=O)[O-] + [H]; 4.831
- carboxy: NCC(NC(=O)c1ccccc1)C(=O)O; NCC(NC(=O)c1[c]cccc1)C(=O)O + [H]; 4.839
- cyano: N#CC(CN)NC(=O)c1ccccc1; N#CC(CN)NC(=O)c1[c]cccc1 + [H]; 4.867
- isopropyl: CC(C)C(CN)NC(=O)c1ccccc1; CC(C)C(CN)NC(=O)c1[c]cccc1 + [H]; 4.876
- tert-butyl: CC(C)(C)C(CN)NC(=O)c1ccccc1; CC(C)(C)C(CN)NC(=O)c1[c]cccc1 + [H]; 4.882
- bromo: NCC(Br)NC(=O)c1ccccc1; NCC(Br)NC(=O)c1[c]cccc1 + [H]; 4.922